Conformers (calculated, isolated molecules, atoms numbered as in the SMILES, hydrogens last, ±0.4 kJ/mol)

C[Si](C)(C)COCOCCc1ccccc1:

conformer: shape | energy above the lowest (kJ/mol)
- 1: C1-Si2-C5-O6 -62°; Si2-C5-O6-C7 164°; C5-O6-C7-O8 -67°; O6-C7-O8-C9 -67°; C7-O8-C9-C10 170° | 0.00
- 2: C1-Si2-C5-O6 -61°; Si2-C5-O6-C7 177°; C5-O6-C7-O8 -66°; O6-C7-O8-C9 -62°; C7-O8-C9-C10 -77° | 4.43
- 3: C1-Si2-C5-O6 -60°; Si2-C5-O6-C7 170°; C5-O6-C7-O8 -66°; O6-C7-O8-C9 -66°; C7-O8-C9-C10 -84° | 4.47
- 4: C1-Si2-C5-O6 -163°; Si2-C5-O6-C7 -82°; C5-O6-C7-O8 87°; O6-C7-O8-C9 69°; C7-O8-C9-C10 164° | 6.98
- 5: C1-Si2-C5-O6 -179°; Si2-C5-O6-C7 106°; C5-O6-C7-O8 66°; O6-C7-O8-C9 62°; C7-O8-C9-C10 175° | 9.50

C[Si](C)(C)COCOCOC(F)(F)F:

- 1: C1-Si2-C5-O6 60°; Si2-C5-O6-C7 177°; C5-O6-C7-O8 -69°; O6-C7-O8-C9 -66°; C7-O8-C9-O10 -70° | 0.00
- 2: C1-Si2-C5-O6 180°; Si2-C5-O6-C7 173°; C5-O6-C7-O8 -70°; O6-C7-O8-C9 -65°; C7-O8-C9-O10 -72° | 0.05
- 3: C1-Si2-C5-O6 58°; Si2-C5-O6-C7 -175°; C5-O6-C7-O8 68°; O6-C7-O8-C9 60°; C7-O8-C9-O10 73° | 2.31
- 4: C1-Si2-C5-O6 -62°; Si2-C5-O6-C7 -177°; C5-O6-C7-O8 -68°; O6-C7-O8-C9 -62°; C7-O8-C9-O10 92° | 5.04
- 5: C1-Si2-C5-O6 -59°; Si2-C5-O6-C7 179°; C5-O6-C7-O8 176°; O6-C7-O8-C9 -66°; C7-O8-C9-O10 -69° | 9.74

C[Si](C)(C)COCOCc1ccc(Cl)cc1:

- 1: C1-Si2-C5-O6 59°; Si2-C5-O6-C7 -176°; C5-O6-C7-O8 65°; O6-C7-O8-C9 59°; C7-O8-C9-C10 61° | 0.00
- 2: C1-Si2-C5-O6 -179°; Si2-C5-O6-C7 -169°; C5-O6-C7-O8 66°; O6-C7-O8-C9 63°; C7-O8-C9-C10 179° | 1.89
- 3: C1-Si2-C5-O6 58°; Si2-C5-O6-C7 170°; C5-O6-C7-O8 -66°; O6-C7-O8-C9 -67°; C7-O8-C9-C10 170° | 2.83
- 4: C1-Si2-C5-O6 -57°; Si2-C5-O6-C7 -170°; C5-O6-C7-O8 67°; O6-C7-O8-C9 65°; C7-O8-C9-C10 -177° | 3.23
- 5: C1-Si2-C5-O6 -83°; Si2-C5-O6-C7 69°; C5-O6-C7-O8 -81°; O6-C7-O8-C9 -71°; C7-O8-C9-C10 180° | 7.71

C[Si](C)(C)COCOCc1ccccc1:

- 1: C1-Si2-C5-O6 174°; Si2-C5-O6-C7 176°; C5-O6-C7-O8 69°; O6-C7-O8-C9 67°; C7-O8-C9-C10 -96° | 0.00
- 2: C1-Si2-C5-O6 -61°; Si2-C5-O6-C7 -175°; C5-O6-C7-O8 65°; O6-C7-O8-C9 59°; C7-O8-C9-C10 62° | 0.33
- 3: C1-Si2-C5-O6 58°; Si2-C5-O6-C7 171°; C5-O6-C7-O8 -66°; O6-C7-O8-C9 -65°; C7-O8-C9-C10 178° | 2.93
- 4: C1-Si2-C5-O6 62°; Si2-C5-O6-C7 177°; C5-O6-C7-O8 -169°; O6-C7-O8-C9 59°; C7-O8-C9-C10 55° | 8.26
- 5: C1-Si2-C5-O6 -59°; Si2-C5-O6-C7 110°; C5-O6-C7-O8 67°; O6-C7-O8-C9 63°; C7-O8-C9-C10 66° | 9.07

C[Si](C)(C)COCOCc1cccs1:

- 1: C1-Si2-C5-O6 -59°; Si2-C5-O6-C7 -172°; C5-O6-C7-O8 66°; O6-C7-O8-C9 60°; C7-O8-C9-C10 61° | 0.00
- 2: C1-Si2-C5-O6 -60°; Si2-C5-O6-C7 175°; C5-O6-C7-O8 -65°; O6-C7-O8-C9 -56°; C7-O8-C9-C10 -58° | 2.50
- 3: C1-Si2-C5-O6 -62°; Si2-C5-O6-C7 170°; C5-O6-C7-O8 66°; O6-C7-O8-C9 70°; C7-O8-C9-C10 -89° | 4.56
- 4: C1-Si2-C5-O6 179°; Si2-C5-O6-C7 173°; C5-O6-C7-O8 -66°; O6-C7-O8-C9 -65°; C7-O8-C9-C10 178° | 7.63
- 5: C1-Si2-C5-O6 60°; Si2-C5-O6-C7 176°; C5-O6-C7-O8 -170°; O6-C7-O8-C9 59°; C7-O8-C9-C10 55° | 7.88

Cc1ccc(COCOCC(C)(C)C)cc1:

- 1: C4-C5-C6-O7 -50°; C5-C6-O7-C8 -92°; C6-O7-C8-O9 68°; O7-C8-O9-C10 68°; C8-O9-C10-C11 172° | 0.00
- 2: C4-C5-C6-O7 -113°; C5-C6-O7-C8 63°; C6-O7-C8-O9 61°; O7-C8-O9-C10 67°; C8-O9-C10-C11 -177° | 0.83
- 3: C4-C5-C6-O7 -142°; C5-C6-O7-C8 -179°; C6-O7-C8-O9 -65°; O7-C8-O9-C10 -67°; C8-O9-C10-C11 175° | 3.74
- 4: C4-C5-C6-O7 37°; C5-C6-O7-C8 -174°; C6-O7-C8-O9 -64°; O7-C8-O9-C10 -65°; C8-O9-C10-C11 180° | 3.79
- 5: C4-C5-C6-O7 84°; C5-C6-O7-C8 176°; C6-O7-C8-O9 65°; O7-C8-O9-C10 67°; C8-O9-C10-C11 -179° | 4.60